**Computed acidities (isolated molecules, 298.15 K, from a machine-learned potential, ±0.5 kcal/mol)**

Cc1nc(CN)n[nH]1

ion formed: atom | deprotonation enthalpy (kcal/mol)
Cc1nc(CN)n[n-]1: N | 343.1
Cc1nc(C[NH-])n[nH]1: N | 397.6

NCCCCCCCl

[NH-]CCCCCCCl: N | 388.1

C#CCS(=O)(=O)NCN(C)C

C#CCS(=O)(=O)[N-]CN(C)C: N | 340.9
C#C[CH-]S(=O)(=O)NCN(C)C: C | 349.0
[C-]#CCS(=O)(=O)NCN(C)C: C | 359.4

C=CC(C=O)OCC=CCC(C)=O

C=C[C-](C=O)OCC=CCC(C)=O: C | 339.8
C=CC(C=O)OCC=C[CH-]C(C)=O: C | 345.1
C=CC(C=O)OCC=CCC([CH2-])=O: C | 358.2

CS(=O)(=O)CC(=O)C=CO

CS(=O)(=O)CC(=O)C=C[O-]: O | 328.7
CS(=O)(=O)[CH-]C(=O)C=CO: C | 332.6
[CH2-]S(=O)(=O)CC(=O)C=CO: C | 357.6

O=C(O)c1cccnc1 (3-carboxypyridine)

O=C([O-])c1cccnc1: O | 335.5

CCc1cccc(C(=O)CC(=O)O)c1

CCc1cccc(C(=O)[CH-]C(=O)O)c1: C | 327.6
CCc1cccc(C(=O)CC(=O)[O-])c1: O | 335.5

CC(=O)OC=CC=CC(=O)O

CC(=O)OC=CC=CC(=O)[O-]: O | 341.5
[CH2-]C(=O)OC=CC=CC(=O)O: C | 349.9

CC(=O)Nc1cccc(C(=O)NCS(C)(=O)=O)c1

CC(=O)Nc1cccc(C(=O)[N-]CS(C)(=O)=O)c1: N | 334.4
CC(=O)[N-]c1cccc(C(=O)NCS(C)(=O)=O)c1: N | 336.5
[CH2-]C(=O)Nc1cccc(C(=O)NCS(C)(=O)=O)c1: C | 356.7
CC(=O)Nc1cccc(C(=O)N[CH-]S(C)(=O)=O)c1: C | 357.5
[CH2-]S(=O)(=O)CNC(=O)c1cccc(NC(C)=O)c1: C | 357.8